## Enthalpies of isomers of C7H12N2O, computed (gas phase, 298.15 K, ±0.2 kcal/mol)

| isomer | ΔH relative to the lowest isomer listed (kcal/mol) |
| --- | --- |
| CC(=O)N[N@]1C[C@H]1C1CC1 | 0.0 |
| CC(=O)N[N@]1C[C@@H]1C1CC1 | 2.3 |